Isomers (computed, gas phase, 298.15 K)

**C12H17N (±0.2 kcal/mol)**

isomer,enthalpy above the lowest of these (kcal/mol)
CC(C)[N@]1C[C@H]1Cc1ccccc1,0.0
CC(C)[N@]1C[C@@H]1Cc1ccccc1,4.6

**C10H18N2 (±0.5 kcal/mol)**

isomer,enthalpy above the lowest of these (kcal/mol)
C1C[C@H]2CCNC23NCC[C@@H]3C1,0.0
CC(C)(C)C1CCN(C#N)CC1,6.5
CNC1(C#N)CCCCCCC1,13.0
C#CN1CCN(C(C)(C)C)CC1,55.3

**C8H14OS (±0.5 kcal/mol)**

isomer,enthalpy above the lowest of these (kcal/mol)
CS/C=C(\O)CC1CCC1,0.0
OCCC(=S)CC1CCC1,4.1